Distorted molecules: calculated positions (Å), displacements from the relaxed shape (Å), forces (kJ/mol/Å, ±0.9) and work on the way back, half of force times distance (kJ/mol); atoms in the order of the SMILES, hydrogens last

**C[S@@](=O)C(=O)CC(=O)c1ccc(F)cc1**

atom x y z dx dy dz Fx Fy Fz work
C1 -2.153 1.512 2.967 0.077 0.081 0.093 -150.6 95.3 -610.3 30.3
S2 -0.442 1.642 2.691 0.011 -0.021 -0.041 120.4 85.4 52.9 1.3
O3 0.148 0.301 2.374 -0.041 -0.046 -0.112 -49.6 46.6 -11.9 -0.6
C4 -0.608 2.623 0.997 -0.060 0.107 -0.088 976.1 -1605.6 322.7 129.4
O5 -1.118 3.530 0.840 0.022 -0.020 -0.130 -828.6 1460.3 -272.8 6.0
C6 0.335 1.699 0.073 0.086 -0.101 0.047 -109.4 674.0 -254.9 44.7
C7 -0.513 0.648 -0.297 -0.050 0.147 0.025 160.9 -600.2 -163.8 50.2
O8 -1.665 0.485 -0.039 -0.006 0.072 0.083 -206.1 113.6 42.0 -6.5
C9 0.184 -0.572 -0.964 -0.124 0.031 -0.023 328.4 -78.8 -73.6 20.7
C10 1.634 -0.564 -1.413 -0.012 -0.096 -0.105 -682.8 854.6 510.5 63.7
C11 2.209 -1.526 -1.947 -0.117 -0.002 -0.045 700.3 -418.8 -231.7 35.3
C12 1.682 -2.772 -1.987 0.037 -0.063 0.121 -94.2 -218.4 -188.2 6.2
F13 2.491 -3.750 -2.651 0.197 -0.016 0.024 -193.8 144.0 148.7 18.5
C14 0.330 -2.933 -1.676 0.015 -0.054 0.077 294.4 356.5 101.8 3.5
C15 -0.378 -1.836 -1.096 -0.028 -0.021 0.074 250.9 76.0 -130.7 9.1
H16 -2.477 0.742 2.153 0.081 -0.031 0.078 21.8 142.7 109.8 -3.0
H17 -2.350 1.058 3.808 0.059 0.064 -0.045 -86.5 -180.3 463.7 18.8
H18 -2.723 2.492 2.807 -0.027 0.080 0.007 99.1 -127.7 31.8 6.3
H19 1.336 1.560 0.410 0.085 -0.040 0.005 32.3 -42.5 29.4 -2.3
H20 0.349 2.443 -0.951 0.044 0.005 -0.096 34.2 -190.4 234.3 11.0
H21 2.114 0.405 -1.155 -0.059 -0.055 -0.012 7.7 -87.8 -74.7 -2.6
H22 3.299 -1.375 -2.139 -0.061 0.067 0.058 -91.6 -49.8 -27.1 -0.3
H23 -0.094 -3.765 -1.982 0.075 0.061 -0.049 -225.8 -381.0 -79.7 18.1
H24 -1.373 -1.882 -0.943 0.014 0.021 -0.064 -307.2 -67.7 71.5 5.1

Sum of the work: 463.1 kJ/mol. Energy above the relaxed shape: 446.6 kJ/mol

**C/N=C/C=C\C(F)F**

atom x y z dx dy dz Fx Fy Fz work
C1 1.872 0.745 2.135 0.036 -0.007 0.011 -519.5 -168.0 109.2 8.2
N2 1.043 1.218 1.064 -0.012 -0.030 0.053 -234.9 -116.9 -373.7 6.7
C3 0.320 0.331 0.276 -0.047 -0.065 -0.084 406.4 365.6 509.4 42.8
C4 -0.474 0.756 -0.762 -0.033 -0.081 0.010 -12.3 440.4 -121.0 18.2
C5 -1.211 0.060 -1.576 0.002 -0.004 -0.031 -86.8 -224.9 -67.2 -1.4
C6 -1.351 -1.436 -1.435 0.042 -0.033 -0.038 -109.3 198.8 550.7 16.0
F7 -2.698 -1.676 -1.198 0.015 0.008 0.012 5.6 -16.4 -19.2 0.1
F8 -1.015 -2.009 -2.483 0.009 0.017 0.067 128.8 -270.0 -446.7 16.7
H9 1.524 1.302 3.042 -0.007 0.026 0.013 21.9 -70.4 -48.1 1.3
H10 2.822 0.997 2.015 -0.062 0.005 0.064 396.5 86.6 -83.0 14.7
H11 1.699 -0.352 2.230 -0.034 -0.025 -0.049 59.0 49.4 50.1 2.8
H12 0.380 -0.640 0.605 0.009 0.022 -0.032 1.4 -245.4 33.8 3.2
H13 -0.460 1.868 -0.979 -0.077 -0.031 -0.006 20.7 -127.5 54.4 -1.0
H14 -1.746 0.506 -2.401 0.028 0.007 -0.039 -8.9 -3.8 1.6 0.2
H15 -0.821 -1.922 -0.517 0.018 -0.062 0.064 -68.6 102.4 -150.3 8.6

Sum of the work: 137.3 kJ/mol. Energy above the relaxed shape: 135.4 kJ/mol